Enthalpies of isomers, computed (gas phase, 298.15 K)

C10H19NO3S (±0.03 eV)

isomer	enthalpy above the lowest of these (eV)
COC(=O)CNC(=O)[C@H](CSC)C(C)C	0.000
NS(=O)(=O)[C@H]1C[C@H]2CCCC[C@@H]2CCO1	0.660
NS(=O)(=O)[C@H]1CCC[C@H]2CCOCC[C@@H]21	0.811

C5H9ClOS (±0.008 eV)

isomer	enthalpy above the lowest of these (eV)
C=CC[C@H](Cl)[S@@](C)=O	0.000
C=CC[C@H](Cl)[S@](C)=O	0.032

C11H13F3N2OS (±0.012 eV)

isomer	enthalpy above the lowest of these (eV)
CSCN(C)c1cc(/C=N/O)ccc1C(F)(F)F	0.000
CSCN(C)c1cc(/C=N\O)ccc1C(F)(F)F	0.098

C16H22N4OS (±0.014 eV)

isomer	enthalpy above the lowest of these (eV)
O=C(Nc1cnccn1)N[C@H]1C[C@H]2CC[C@]23CCCS[C@H]3C1	0.000
O=C(Nc1cnccn1)N[C@H]1C[C@H]2CC[C@]23CCCS[C@@H]3C1	0.048
O=C(Nc1cnccn1)N[C@H]1C[C@H]2CC[C@@]23CCCS[C@H]3C1	0.293
O=C(Nc1cnccn1)N[C@H]1C[C@H]2CC[C@@]23CCCS[C@@H]3C1	1.104